**Calculated geometry and vibrations (gas phase, Å, at the energy minimum)**

**C#Cc1cc(CN)n[nH]1, C6H7N3**

Vibrational wavenumbers, cm⁻¹: 49, 106, 132, 197, 256, 313, 427, 450, 517, 523, 558, 610, 680, 683, 693, 738, 833, 859, 995, 1000, 1039, 1078, 1156, 1183, 1195, 1276, 1314, 1403, 1436, 1470, 1513, 1515, 1593, 1660, 2177, 3022, 3070, 3287, 3463, 3503, 3592, 3680
Zero-point energy: 79.0 kcal/mol
Entropy at 298.15 K (vibrations below 60 cm^-1 counted as 60): 381.7 J/(mol K)
Rotational constants (GHz): 4.638, 0.924, 0.791

16
C#Cc1cc(CN)n[nH]1
C -0.9557 -2.0757 3.3500
C -0.5799 -1.5795 2.3164
C -0.1281 -1.0099 1.1001
C -0.1614 0.2840 0.6191
C 0.4489 0.2110 -0.6483
C 0.7046 1.3216 -1.6127
N -0.4506 2.2164 -1.6677
N 0.8245 -1.0337 -0.9376
N 0.4729 -1.7540 0.1356
H -1.2924 -2.5044 4.2609
H -0.5725 1.1491 1.1045
H 0.9838 0.8738 -2.5702
H 1.5569 1.9086 -1.2675
H -0.2520 3.0027 -2.2712
H -1.2445 1.7319 -2.0661
H 0.6454 -2.7419 0.1548

**C#Cc1cc(CO)[nH]n1, C6H6N2O**

Vibrational wavenumbers, cm⁻¹: 45, 112, 142, 197, 278, 347, 404, 460, 538, 565, 601, 621, 670, 681, 710, 754, 818, 978, 999, 1036, 1073, 1156, 1195, 1208, 1302, 1360, 1411, 1426, 1464, 1487, 1515, 1614, 2183, 3050, 3104, 3274, 3467, 3671, 3832
Zero-point energy: 71.1 kcal/mol
Entropy at 298.15 K (vibrations below 60 cm^-1 counted as 60): 376.9 J/(mol K)
Rotational constants (GHz): 6.420, 0.849, 0.773

15
C#Cc1cc(CO)[nH]n1
C 2.8266 2.7520 -0.7372
C 1.9577 1.9988 -0.3744
C 0.9301 1.0927 0.0124
C 0.2215 0.1912 -0.8164
C -0.6489 -0.4528 0.0314
C -1.6882 -1.4999 -0.1908
O -1.6969 -2.4677 0.8481
N -0.4273 0.0702 1.2599
N 0.5322 1.0046 1.2840
H 3.5930 3.4200 -1.0411
H 0.3380 0.0449 -1.8747
H -1.5346 -1.9539 -1.1711
H -2.6838 -1.0596 -0.1808
H -0.8546 -2.9277 0.8325
H -0.8646 -0.2130 2.1181

**C#Cc1cc(N(C)C)[nH]n1, C7H9N3**

Vibrational wavenumbers, cm⁻¹: 33, 110, 123, 193, 202, 218, 268, 345, 376, 422, 456, 499, 546, 562, 617, 668, 684, 692, 703, 764, 954, 1001, 1045, 1082, 1127, 1152, 1174, 1180, 1241, 1283, 1350, 1433, 1451, 1467, 1480, 1495, 1501, 1509, 1513, 1525, 1635, 2180, 2988, 2991, 3092, 3101, 3136, 3144, 3287, 3466, 3699
Zero-point energy: 96.0 kcal/mol
Entropy at 298.15 K (vibrations below 60 cm^-1 counted as 60): 406.7 J/(mol K)
Rotational constants (GHz): 3.795, 0.759, 0.643

19
C#Cc1cc(N(C)C)[nH]n1
C 0.3678 3.7950 2.6044
C 0.4963 2.8678 1.8439
C 0.5960 1.7622 0.9513
C -0.4521 0.8979 0.5541
C 0.1482 0.0034 -0.3104
N -0.3763 -1.0341 -1.0615
C 0.5345 -2.1292 -1.3426
C -1.6926 -1.4617 -0.6258
N 1.4582 0.3540 -0.3619
N 1.7591 1.4324 0.3969
H 0.2682 4.6133 3.2727
H -1.4799 0.9396 0.8605
H 0.0186 -2.8580 -1.9619
H 1.3930 -1.7753 -1.9107
H 0.8912 -2.6263 -0.4325
H -2.0706 -2.1981 -1.3305
H -1.6782 -1.9016 0.3785
H -2.3701 -0.6116 -0.6246
H 2.1887 -0.0698 -0.8999